Conformers, calculated (isolated molecules, atoms numbered as in the SMILES, hydrogens last, ±0.1 kcal/mol)

FC(F)(F)c1ccc(OCc2ccncc2)nc1

| conformer | shape | energy above the lowest (kcal/mol) |
| --- | --- | --- |
| 1 | F1-C2-C5-C6 59°; C7-C8-O9-C10 -177°; C8-O9-C10-C11 73°; O9-C10-C11-C12 -148° | 0.00 |
| 2 | F1-C2-C5-C6 67°; C7-C8-O9-C10 176°; C8-O9-C10-C11 -74°; O9-C10-C11-C12 145° | 0.01 |
| 3 | F1-C2-C5-C6 49°; C7-C8-O9-C10 176°; C8-O9-C10-C11 -73°; O9-C10-C11-C12 -43° | 0.06 |
| 4 | F1-C2-C5-C6 -58°; C7-C8-O9-C10 180°; C8-O9-C10-C11 177°; O9-C10-C11-C12 129° | 0.47 |
| 5 | F1-C2-C5-C6 -61°; C7-C8-O9-C10 180°; C8-O9-C10-C11 -180°; O9-C10-C11-C12 -80° | 0.65 |

CC(C)c1ccc(CO)cc1O[C@H]1NCC[C@H]1NO

| conformer | shape | energy above the lowest (kcal/mol) |
| --- | --- | --- |
| 1 | C1-C2-C4-C5 117°; C6-C7-C8-O9 -141°; C7-C8-O9-H31 53°; C10-C11-O12-C13 32°; C11-O12-C13-N14 134° | 0.00 |
| 2 | C1-C2-C4-C5 -73°; C6-C7-C8-O9 -49°; C7-C8-O9-H31 -54°; C10-C11-O12-C13 57°; C11-O12-C13-N14 118° | 0.25 |
| 3 | C1-C2-C4-C5 -21°; C6-C7-C8-O9 -37°; C7-C8-O9-H31 -57°; C10-C11-O12-C13 107°; C11-O12-C13-N14 148° | 0.71 |
| 4 | C1-C2-C4-C5 21°; C6-C7-C8-O9 46°; C7-C8-O9-H31 54°; C10-C11-O12-C13 -18°; C11-O12-C13-N14 80° | 0.86 |
| 5 | C1-C2-C4-C5 51°; C6-C7-C8-O9 53°; C7-C8-O9-H31 53°; C10-C11-O12-C13 16°; C11-O12-C13-N14 153° | 2.16 |

CO[C@H]1CN[C@H]([Si](C)(C)C)[C@H](SC(=O)N2CC2)C1

| conformer | shape | energy above the lowest (kcal/mol) |
| --- | --- | --- |
| 1 | C1-O2-C3-C4 165°; N5-C6-Si7-C8 -42°; C6-C11-S12-C13 141°; C11-S12-C13-O14 -1°; S12-C13-N15-C16 -141°; O2 on C3 equatorial; Si7 on C6 equatorial; S12 on C11 axial | 0.00 |
| 2 | C1-O2-C3-C4 74°; N5-C6-Si7-C8 75°; C6-C11-S12-C13 133°; C11-S12-C13-O14 -1°; S12-C13-N15-C16 -67°; O2 on C3 equatorial; Si7 on C6 equatorial; S12 on C11 axial | 0.17 |
| 3 | C1-O2-C3-C4 -72°; N5-C6-Si7-C8 76°; C6-C11-S12-C13 138°; C11-S12-C13-O14 0°; S12-C13-N15-C16 -67°; O2 on C3 equatorial; Si7 on C6 equatorial; S12 on C11 axial | 2.42 |
| 4 | C1-O2-C3-C4 160°; N5-C6-Si7-C8 -175°; C6-C11-S12-C13 -57°; C11-S12-C13-O14 5°; S12-C13-N15-C16 -61°; O2 on C3 equatorial; Si7 on C6 equatorial; S12 on C11 axial; hydrogen bond N5-H···O14 2.06 Å | 2.97 |
| 5 | C1-O2-C3-C4 76°; N5-C6-Si7-C8 143°; C6-C11-S12-C13 70°; C11-S12-C13-O14 2°; S12-C13-N15-C16 -142°; O2 on C3 axial; Si7 on C6 axial; S12 on C11 equatorial | 3.59 |

CO[C@H]1CN[C@@H]([Si](C)(C)C)[C@@H](SC(=O)N2CC2)C1

| conformer | shape | energy above the lowest (kcal/mol) |
| --- | --- | --- |
| 1 | C1-O2-C3-C4 58°; N5-C6-Si7-C8 -53°; C6-C11-S12-C13 -106°; C11-S12-C13-O14 -4°; S12-C13-N15-C16 61°; O2 on C3 axial; Si7 on C6 equatorial; S12 on C11 axial | 0.00 |
| 2 | C1-O2-C3-C4 77°; N5-C6-Si7-C8 -30°; C6-C11-S12-C13 -157°; C11-S12-C13-O14 2°; S12-C13-N15-C16 -137°; O2 on C3 equatorial; Si7 on C6 axial; S12 on C11 equatorial | 1.47 |
| 3 | C1-O2-C3-C4 74°; N5-C6-Si7-C8 91°; C6-C11-S12-C13 -67°; C11-S12-C13-O14 170°; S12-C13-N15-C16 -75°; O2 on C3 equatorial; Si7 on C6 axial; S12 on C11 equatorial | 2.30 |
| 4 | C1-O2-C3-C4 174°; N5-C6-Si7-C8 -43°; C6-C11-S12-C13 -77°; C11-S12-C13-O14 6°; S12-C13-N15-C16 -60° | 4.11 |
| 5 | C1-O2-C3-C4 167°; N5-C6-Si7-C8 73°; C6-C11-S12-C13 87°; C11-S12-C13-O14 -3°; S12-C13-N15-C16 -141°; O2 on C3 equatorial; Si7 on C6 axial; S12 on C11 equatorial | 6.65 |